**Enthalpies of isomers, calculated (isolated molecules, 298.15 K)**

C14H19N3O4 (±1.3 kJ/mol):

isomer	ΔH relative to the lowest isomer listed (kJ/mol)
CC(=O)[C@@]1(OC2CC2)CCCC[C@@H]1NC(=O)c1ncno1	0.0
CC(=O)[C@@]1(OC2CC2)CCCC[C@H]1NC(=O)c1ncno1	1.7

C5H7BrO (±0.7 kJ/mol):

isomer	ΔH relative to the lowest isomer listed (kJ/mol)
O/C(=C\Br)C1CC1	0.0
O/C(=C/Br)C1CC1	20.8

C10H21NS (±2 kJ/mol):

isomer	ΔH relative to the lowest isomer listed (kJ/mol)
CC[C@@H]1CC[C@](S)(C(C)(C)C)N1	0.0
CS[C@@H]1CCC[C@@H](C(C)(C)C)N1	0.0
CC[C@@H]1CC[C@@H](CN)C[C@@H]1SC	0.3
CC[C@@H]1NC[C@@H](C(C)(C)C)CS1	7.3
CSC1CCN(C(C)(C)C)CC1	37.3
CC(C)[C@@H]1CC[C@@H](N(C)C)SC1	42.9
CSN1CCC(C(C)(C)C)CC1	44.0
CS[C@@H]1C[C@H](C)CC[C@H]1N(C)C	45.0

C9H6O2S (±2 kJ/mol):

isomer	ΔH relative to the lowest isomer listed (kJ/mol)
O=c1cc(S)oc2ccccc12	0.0
O=c1ccoc(-c2cccs2)c1	59.0
O=Cc1ccc(-c2ccco2)s1	63.5

C4H5BrO2 (±0.7 kJ/mol):

isomer	ΔH relative to the lowest isomer listed (kJ/mol)
CC(=O)[C@@H]1O[C@H]1Br	0.0
CC(=O)[C@@H]1O[C@@H]1Br	2.1

C8H15NO2S (±2 kJ/mol):

isomer	ΔH relative to the lowest isomer listed (kJ/mol)
CCO[C@@H]1CCC[C@H](/C=N/O)S1	0.0
C#CCS(=O)(=O)NCC(C)(C)C	1.9
CN(/C=C/S(C)(=O)=O)CC1CC1	10.3

C19H28N4O (±1.4 kJ/mol):

isomer	ΔH relative to the lowest isomer listed (kJ/mol)
O=C(c1cccnc1)[C@@H]1CN[C@@H]2CCC[C@H](CC3CNCNC3)[C@H]21	0.0
O=C(c1cccnc1)[C@@H]1CN[C@@H]2CCC[C@@H](CC3CNCNC3)[C@@H]21	4.4
O=C(c1cccnc1)[C@@H]1CN[C@@H]2CCC[C@H](CC3CNCNC3)[C@@H]21	26.4
O=C(c1cccnc1)[C@@H]1CN[C@@H]2CCC[C@@H](CC3CNCNC3)[C@H]21	34.3

C9H10N2O3 (±3 kJ/mol):

isomer	ΔH relative to the lowest isomer listed (kJ/mol)
NC(=O)c1cccc(NCC(=O)O)c1	0.0
NC(=O)CC(=O)[C@@H](O)c1ccncc1	78.2
N#C[C@@](N)(CC(=O)O)Cc1ccco1	134.6
CC(=O)ONC(=O)Nc1ccccc1	156.7